Computed geometry (isolated molecules, Å, at the energy minimum)

24
C7H13NO3
O -1.7749 0.8248 -1.2666
C 1.9849 2.4273 1.1248
H -2.1896 -3.8940 -1.0970
H -0.3477 1.9927 2.3680
H 0.5134 -3.3220 -0.5992
H -0.1428 -3.5001 -2.2352
O -1.3569 -4.0906 -0.6596
C -0.6689 0.5799 -0.7658
H 2.6322 2.1326 1.9485
N 1.0230 1.3701 0.8653
H 2.6005 2.5896 0.2419
H 0.8878 0.8196 2.8737
H -2.2574 -0.6892 -1.7047
O -2.0493 -1.6595 -1.7515
H 1.4989 3.3780 1.3912
C -0.3839 -3.2236 -1.2033
H -0.4648 0.2917 1.8711
C -0.1348 -0.7597 -0.6995
H 0.8233 -0.9246 -0.2354
C 0.1638 1.7318 -0.2434
H 0.7895 2.0612 -1.0775
C 0.2299 1.1097 2.0567
H -0.5261 2.5546 -0.0051
C -0.8502 -1.8002 -1.1973
SMILES: CN(C)CC(=O)/C=C(\O)CO

52
C19H28N2O3
O -1.7941 2.2388 0.8065
H 2.0477 -3.8788 1.7797
C 0.3278 -3.0591 2.7873
N -0.4118 0.9887 -0.5162
C 1.4595 2.3845 -3.3416
H -0.0559 0.0461 -0.5888
H -2.3201 -0.6997 0.6053
C -1.6667 -0.1170 1.2659
C 1.0812 -3.4468 1.5104
C 1.8398 -0.4720 -3.8738
C 1.2238 3.7489 -3.2012
H 0.2626 -0.4235 2.1773
H 1.6593 -0.4319 -1.7670
C -0.9018 -2.2107 2.4815
C -1.2935 1.1691 0.5067
H 2.0229 -1.5220 1.2390
H 1.7270 -1.5537 -3.9812
C 1.3437 -2.1911 0.6997
H -3.3865 -0.6001 4.2493
H 0.1347 -0.5225 -2.6258
H 1.6629 4.4439 -3.9050
C 1.1115 -0.0287 -2.6247
H -0.4429 -3.9836 0.2682
H 0.0387 -3.9583 3.3368
H -1.9302 -2.6467 4.3151
N 0.3926 -4.4068 0.6526
H 1.4014 0.0040 -4.7562
H -0.8431 5.8836 -1.6779
H -1.5971 -2.7987 1.8703
H 0.0974 -5.2143 1.1859
H -0.7446 3.6528 -0.4555
O 3.2148 -0.1315 -3.7445
H 0.3828 6.2424 -2.8983
H 3.6801 -0.4529 -4.5181
C -0.1224 3.3102 -1.2657
H 0.8351 6.0995 -1.2020
O 0.1241 -1.5059 0.4271
C -1.6424 -1.7685 3.7338
H 2.0970 2.0381 -4.1416
C 0.4306 4.2221 -2.1642
C 0.1860 5.6937 -1.9789
C 0.9092 1.4598 -2.4639
C -0.4851 -1.0167 1.6268
C -2.4416 0.2713 2.5267
H -3.5566 -1.5533 2.7859
C -2.8576 -0.9344 3.3563
C 0.1143 1.9440 -1.4059
H -3.3038 0.8663 2.2351
H -1.8124 0.9305 3.1303
H 1.7756 -2.4457 -0.2657
H 0.9969 -2.4876 3.4399
H -0.9711 -1.1758 4.3642
SMILES: Cc1ccc(CCO)c(NC(=O)[C@@H]2CCC[C@@H]3C[C@@H](N)CO[C@H]32)c1